## Calculated conformers (gas phase, atoms numbered as in the SMILES, hydrogens last, ±0.1 kcal/mol)

### CO[C@]1(CCO)OCN[C@@H](CO)[C@]1(O)C(=O)O

| conformer | shape | energy above the lowest (kcal/mol) |
| --- | --- | --- |
| 1 | C1-O2-C3-C4 61°; O2-C3-C4-C5 -172°; C3-C4-C5-O6 -89°; C4-C5-O6-H25 175°; N9-C10-C11-O12 50°; O2 on C3 axial; C4 on C3 equatorial; C11 on C10 equatorial; O14 on C13 axial; C15 on C13 equatorial; hydrogen bond O12-H···O14 1.96 Å; hydrogen bond O14-H···O6 1.76 Å | 0.00 |
| 2 | C1-O2-C3-C4 54°; O2-C3-C4-C5 176°; C3-C4-C5-O6 -77°; C4-C5-O6-H25 88°; N9-C10-C11-O12 50°; O2 on C3 axial; C4 on C3 equatorial; C11 on C10 equatorial; O14 on C13 axial; C15 on C13 equatorial; hydrogen bond O6-H···O14 1.86 Å; hydrogen bond O12-H···O14 2.24 Å; hydrogen bond O14-H···N9 2.01 Å; hydrogen bond O17-H···O6 1.76 Å | 3.44 |
| 3 | C1-O2-C3-C4 60°; O2-C3-C4-C5 -154°; C3-C4-C5-O6 76°; C4-C5-O6-H25 -61°; N9-C10-C11-O12 -61°; O2 on C3 axial; C4 on C3 equatorial; C11 on C10 equatorial; O14 on C13 axial; C15 on C13 equatorial; hydrogen bond O6-H···O7 2.03 Å; hydrogen bond O12-H···N9 2.29 Å | 3.82 |
| 4 | C1-O2-C3-C4 59°; O2-C3-C4-C5 46°; C3-C4-C5-O6 -171°; C4-C5-O6-H25 59°; N9-C10-C11-O12 -178°; O2 on C3 axial; C4 on C3 equatorial; C11 on C10 equatorial; O14 on C13 axial; C15 on C13 equatorial; hydrogen bond O14-H···O16 1.96 Å | 4.50 |
| 5 | C1-O2-C3-C4 56°; O2-C3-C4-C5 48°; C3-C4-C5-O6 -164°; C4-C5-O6-H25 -71°; N9-C10-C11-O12 172°; O2 on C3 axial; C4 on C3 equatorial; C11 on C10 equatorial; O14 on C13 axial; C15 on C13 equatorial; hydrogen bond O14-H···N9 2.20 Å; hydrogen bond O17-H···O14 1.88 Å | 7.26 |

### CO[C@]1(CCO)OCN[C@@H](CO)[C@@]1(O)C(=O)O

| conformer | shape | energy above the lowest (kcal/mol) |
| --- | --- | --- |
| 1 | C1-O2-C3-C4 54°; O2-C3-C4-C5 63°; C3-C4-C5-O6 -55°; C4-C5-O6-H25 65°; N9-C10-C11-O12 -59°; O2 on C3 axial; C4 on C3 equatorial; C11 on C10 equatorial; O14 on C13 equatorial; C15 on C13 axial; hydrogen bond O6-H···O14 2.24 Å; hydrogen bond O12-H···N9 2.29 Å; hydrogen bond O14-H···O16 1.98 Å | 0.00 |
| 2 | C1-O2-C3-C4 58°; O2-C3-C4-C5 -99°; C3-C4-C5-O6 172°; C4-C5-O6-H25 68°; N9-C10-C11-O12 -61°; O2 on C3 axial; C4 on C3 equatorial; C11 on C10 equatorial; O14 on C13 equatorial; C15 on C13 axial; hydrogen bond N9-H···O16 2.24 Å; hydrogen bond O14-H···O2 2.04 Å | 4.66 |
| 3 | C1-O2-C3-C4 65°; O2-C3-C4-C5 -142°; C3-C4-C5-O6 71°; C4-C5-O6-H25 -64°; N9-C10-C11-O12 50°; O2 on C3 axial; C4 on C3 equatorial; C11 on C10 equatorial; O14 on C13 equatorial; C15 on C13 axial; hydrogen bond O6-H···O7 2.05 Å; hydrogen bond O14-H···O2 2.02 Å | 4.97 |
| 4 | C1-O2-C3-C4 54°; O2-C3-C4-C5 56°; C3-C4-C5-O6 -172°; C4-C5-O6-H25 -79°; N9-C10-C11-O12 30°; O2 on C3 axial; C4 on C3 equatorial; C11 on C10 equatorial; O14 on C13 equatorial; C15 on C13 axial; hydrogen bond O14-H···O2 2.03 Å; hydrogen bond O17-H···N9 1.77 Å | 5.31 |
| 5 | C1-O2-C3-C4 59°; O2-C3-C4-C5 69°; C3-C4-C5-O6 -39°; C4-C5-O6-H25 -45°; N9-C10-C11-O12 32°; O2 on C3 axial; C4 on C3 equatorial; C11 on C10 equatorial; O14 on C13 equatorial; C15 on C13 axial; hydrogen bond O14-H···O6 1.80 Å; hydrogen bond O17-H···N9 1.74 Å | 6.55 |

### CC(C)ONc1ccnc(B(O)O)c1

| conformer | shape | energy above the lowest (kcal/mol) |
| --- | --- | --- |
| 1 | C1-C2-O4-N5 168°; C2-O4-N5-C6 -113°; O4-N5-C6-C7 -160°; N9-C10-B11-O12 -180°; C10-B11-O12-H25 -180°; hydrogen bond O13-H···N9 2.20 Å | 0.00 |
| 2 | C1-C2-O4-N5 -169°; C2-O4-N5-C6 71°; O4-N5-C6-C7 -160°; N9-C10-B11-O12 179°; C10-B11-O12-H25 180°; hydrogen bond O13-H···N9 2.20 Å | 2.15 |
| 3 | C1-C2-O4-N5 -68°; C2-O4-N5-C6 128°; O4-N5-C6-C7 159°; N9-C10-B11-O12 1°; C10-B11-O12-H25 0°; hydrogen bond O12-H···N9 2.17 Å | 3.15 |
| 4 | C1-C2-O4-N5 -171°; C2-O4-N5-C6 -127°; O4-N5-C6-C7 22°; N9-C10-B11-O12 0°; C10-B11-O12-H25 0°; hydrogen bond O12-H···N9 2.16 Å | 3.31 |
| 5 | C1-C2-O4-N5 63°; C2-O4-N5-C6 -127°; O4-N5-C6-C7 24°; N9-C10-B11-O12 -178°; C10-B11-O12-H25 180° | 9.80 |

### CN(C)[C@H]1CCC[C@@H](C(=O)O)C1

| conformer | shape | energy above the lowest (kcal/mol) |
| --- | --- | --- |
| 1 | C1-N2-C4-C5 43°; C7-C8-C9-O10 -89°; C8-C9-O11-H27 3°; N2 on C4 axial; C9 on C8 axial; hydrogen bond O11-H···N2 1.66 Å | 0.00 |
| 2 | C1-N2-C4-C5 162°; C7-C8-C9-O10 108°; C8-C9-O11-H27 178°; N2 on C4 equatorial; C9 on C8 equatorial | 0.50 |
| 3 | C1-N2-C4-C5 161°; C7-C8-C9-O10 17°; C8-C9-O11-H27 -178°; N2 on C4 equatorial; C9 on C8 equatorial | 0.51 |
| 4 | C1-N2-C4-C5 73°; C7-C8-C9-O10 101°; C8-C9-O11-H27 177°; N2 on C4 equatorial; C9 on C8 equatorial | 0.60 |
| 5 | C1-N2-C4-C5 73°; C7-C8-C9-O10 21°; C8-C9-O11-H27 -177°; N2 on C4 equatorial; C9 on C8 equatorial | 0.61 |

### CCC(C)(C)[C@H]1CCN(CO)[C@H]1NS(=O)(=O)c1cccnn1

| conformer | shape | energy above the lowest (kcal/mol) |
| --- | --- | --- |
| 1 | C1-C2-C3-C4 59°; C2-C3-C6-C7 -173°; C8-N9-C10-O11 178°; N9-C10-O11-H41 -30°; N9-C12-N13-S14 -43°; hydrogen bond O11-H···O15 1.99 Å | 0.00 |
| 2 | C1-C2-C3-C4 -72°; C2-C3-C6-C7 -65°; C8-N9-C10-O11 -75°; N9-C10-O11-H41 -90°; N9-C12-N13-S14 -99° | 1.28 |
| 3 | C1-C2-C3-C4 63°; C2-C3-C6-C7 72°; C8-N9-C10-O11 -68°; N9-C10-O11-H41 -179°; N9-C12-N13-S14 -98° | 2.48 |
| 4 | C1-C2-C3-C4 -60°; C2-C3-C6-C7 -51°; C8-N9-C10-O11 -70°; N9-C10-O11-H41 74°; N9-C12-N13-S14 27° | 2.59 |
| 5 | C1-C2-C3-C4 176°; C2-C3-C6-C7 59°; C8-N9-C10-O11 -67°; N9-C10-O11-H41 -156°; N9-C12-N13-S14 -80° | 3.08 |

### COC(=O)CC(=O)Nc1cccc(C(C)(C)C)c1

| conformer | shape | energy above the lowest (kcal/mol) |
| --- | --- | --- |
| 1 | C1-O2-C3-O4 2°; O2-C3-C5-C6 -157°; C3-C5-C6-O7 164°; C5-C6-N8-C9 -179°; C6-N8-C9-C10 -176°; hydrogen bond N8-H···O4 1.90 Å | 0.00 |
| 2 | C1-O2-C3-O4 -1°; O2-C3-C5-C6 144°; C3-C5-C6-O7 -154°; C5-C6-N8-C9 178°; C6-N8-C9-C10 -4°; hydrogen bond N8-H···O4 1.93 Å | 0.21 |
| 3 | C1-O2-C3-O4 -1°; O2-C3-C5-C6 139°; C3-C5-C6-O7 -151°; C5-C6-N8-C9 -180°; C6-N8-C9-C10 -8°; hydrogen bond N8-H···O4 1.94 Å | 0.23 |
| 4 | C1-O2-C3-O4 0°; O2-C3-C5-C6 -179°; C3-C5-C6-O7 179°; C5-C6-N8-C9 180°; C6-N8-C9-C10 -179°; hydrogen bond N8-H···O4 1.88 Å | 0.33 |
| 5 | C1-O2-C3-O4 -2°; O2-C3-C5-C6 -74°; C3-C5-C6-O7 -133°; C5-C6-N8-C9 178°; C6-N8-C9-C10 -179° | 2.54 |